## Computed binding of pairs of molecules (gas phase, best geometry found, against the relaxed molecules far apart, ±0.4 kJ/mol)

pair,interaction energy (kJ/mol),closest contact
O/C=C/CO with CC(N)=O,-39.3,H···O 1.79 Å
Brc1cc[nH]n1 with O=c1cccc[nH]1,-77.3,H···O 1.75 Å